# Enthalpies of homolysis of CC1CC(S)CO1, computed (gas phase, 298.15 K, ±0.019 eV)

bond	radicals formed	enthalpy of homolysis (eV)
C-S	CC1C[CH]CO1 + sulfanyl radical, [SH]	3.136
C-C	methyl radical, [CH3] + SC1C[CH]OC1	3.727
S-H	CC1CC([S])CO1 + hydrogen atom, [H]	3.791
C-H	CC1CC(S)[CH]O1 + hydrogen atom, [H]	3.973
C-H	CC1C[C](S)CO1 + hydrogen atom, [H]	4.003
C-H	C[C]1CC(S)CO1 + hydrogen atom, [H]	4.020
C-H	CC1[CH]C(S)CO1 + hydrogen atom, [H]	4.197
C-H	[CH2]C1CC(S)CO1 + hydrogen atom, [H]	4.450